Conformers (calculated, isolated molecules, atoms numbered as in the SMILES, hydrogens last, from a machine-learned potential, ±0.4 kJ/mol)

C#C[C@@]1(SC)O[C@@H](F)C[C@@H](NN)C[C@H]1S(N)(=O)=O

conformer,shape,energy above the lowest (kJ/mol)
1,C2-C3-S4-C5 62°; C9-C10-N11-N12 -172°; C10-N11-N12-H28 -93°; C13-C14-S15-N16 50°; C14-S15-N16-H33 -135°,0.00
2,C2-C3-S4-C5 63°; C9-C10-N11-N12 -170°; C10-N11-N12-H28 -34°; C13-C14-S15-N16 173°; C14-S15-N16-H33 126°,1.76
3,C2-C3-S4-C5 62°; C9-C10-N11-N12 -66°; C10-N11-N12-H28 -90°; C13-C14-S15-N16 -71°; C14-S15-N16-H33 -109°,4.35
4,C2-C3-S4-C5 56°; C9-C10-N11-N12 64°; C10-N11-N12-H28 -153°; C13-C14-S15-N16 -168°; C14-S15-N16-H33 67°,4.64
5,C2-C3-S4-C5 62°; C9-C10-N11-N12 63°; C10-N11-N12-H28 -32°; C13-C14-S15-N16 170°; C14-S15-N16-H33 125°,7.48

C#C[C@@]1(SC)O[C@@H](F)C[C@H](NN)C[C@@H]1S(N)(=O)=O

conformer,shape,energy above the lowest (kJ/mol)
1,C2-C3-S4-C5 59°; C9-C10-N11-N12 -71°; C10-N11-N12-H28 -88°; C13-C14-S15-N16 -172°; C14-S15-N16-H33 98°,0.00
2,C2-C3-S4-C5 58°; C9-C10-N11-N12 56°; C10-N11-N12-H28 153°; C13-C14-S15-N16 -173°; C14-S15-N16-H33 -127°,5.48
3,C2-C3-S4-C5 58°; C9-C10-N11-N12 53°; C10-N11-N12-H28 84°; C13-C14-S15-N16 -173°; C14-S15-N16-H33 99°,6.50
4,C2-C3-S4-C5 58°; C9-C10-N11-N12 53°; C10-N11-N12-H28 84°; C13-C14-S15-N16 68°; C14-S15-N16-H33 114°,9.61
5,C2-C3-S4-C5 58°; C9-C10-N11-N12 -75°; C10-N11-N12-H28 -31°; C13-C14-S15-N16 68°; C14-S15-N16-H33 -123°,10.18

N=C(CC1CCC1)OCCCl

conformer,shape,energy above the lowest (kJ/mol)
1,N1-C2-C3-C4 108°; C2-C3-C4-C5 179°; N1-C2-O8-C9 0°; C2-O8-C9-C10 -77°; O8-C9-C10-Cl11 -63°,0.00
2,N1-C2-C3-C4 3°; C2-C3-C4-C5 175°; N1-C2-O8-C9 -2°; C2-O8-C9-C10 82°; O8-C9-C10-Cl11 175°,0.44
3,N1-C2-C3-C4 113°; C2-C3-C4-C5 -67°; N1-C2-O8-C9 0°; C2-O8-C9-C10 78°; O8-C9-C10-Cl11 63°,1.12
4,N1-C2-C3-C4 98°; C2-C3-C4-C5 173°; N1-C2-O8-C9 -3°; C2-O8-C9-C10 -180°; O8-C9-C10-Cl11 67°,1.66
5,N1-C2-C3-C4 -90°; C2-C3-C4-C5 -66°; N1-C2-O8-C9 0°; C2-O8-C9-C10 82°; O8-C9-C10-Cl11 176°,2.19

O=C(O)[C@@H]1C[C@@H](C2CC2)C(=O)O1

conformer,shape,energy above the lowest (kJ/mol)
1,O1-C2-O3-H13 0°; O1-C2-C4-C5 84°; C5-C6-C7-C8 -86°,0.00
2,O1-C2-O3-H13 -1°; O1-C2-C4-C5 86°; C5-C6-C7-C8 86°,1.34
3,O1-C2-O3-H13 -1°; O1-C2-C4-C5 -91°; C5-C6-C7-C8 -89°,1.83
4,O1-C2-O3-H13 -179°; O1-C2-C4-C5 -65°; C5-C6-C7-C8 159°,2.09
5,O1-C2-O3-H13 -1°; O1-C2-C4-C5 -92°; C5-C6-C7-C8 158°,2.86

OCC/C=C/[C@@H]1CO1

conformer,shape,energy above the lowest (kJ/mol)
1,H9-O1-C2-C3 -52°; O1-C2-C3-C4 63°; C2-C3-C4-C5 -108°; C4-C5-C6-C7 68°,0.00
2,H9-O1-C2-C3 49°; O1-C2-C3-C4 -64°; C2-C3-C4-C5 107°; C4-C5-C6-C7 72°,0.56
3,H9-O1-C2-C3 -178°; O1-C2-C3-C4 -176°; C2-C3-C4-C5 -117°; C4-C5-C6-C7 69°,5.65
4,H9-O1-C2-C3 -53°; O1-C2-C3-C4 65°; C2-C3-C4-C5 -104°; C4-C5-C6-C7 -34°,5.97
5,H9-O1-C2-C3 180°; O1-C2-C3-C4 -64°; C2-C3-C4-C5 121°; C4-C5-C6-C7 70°,6.78

OCC/C=C\[C@@H]1CO1

conformer,shape,energy above the lowest (kJ/mol)
1,H9-O1-C2-C3 31°; O1-C2-C3-C4 60°; C2-C3-C4-C5 -101°; C4-C5-C6-C7 101°; hydrogen bond O1-H···O8 1.94 Å,0.00
2,H9-O1-C2-C3 59°; O1-C2-C3-C4 -63°; C2-C3-C4-C5 94°; C4-C5-C6-C7 -149°,0.51
3,H9-O1-C2-C3 -58°; O1-C2-C3-C4 66°; C2-C3-C4-C5 -97°; C4-C5-C6-C7 -152°,1.10
4,H9-O1-C2-C3 52°; O1-C2-C3-C4 -64°; C2-C3-C4-C5 109°; C4-C5-C6-C7 97°,10.60
5,H9-O1-C2-C3 174°; O1-C2-C3-C4 -68°; C2-C3-C4-C5 120°; C4-C5-C6-C7 -62°,12.33